## Computed enthalpies of isomers (isolated molecules, 298.15 K, ±0.2 kcal/mol)

### C10H10O3

isomer: ΔH relative to the lowest isomer listed (kcal/mol)
CC(=O)O/C=C\c1cccc(O)c1: 0.0
CC(=O)O/C=C/c1cccc(O)c1: 0.1

### C2H4N2O3

O=[N+]([O-])[C@H]1C[N@]1O: 0.0
O=[N+]([O-])[C@H]1C[N@@]1O: 3.4

### C8H9F3O3

CC(=O)O[C@H]1C[C@@H]1/C=C\OC(F)(F)F: 0.0
CC(=O)O[C@H]1C[C@H]1/C=C\OC(F)(F)F: 0.1
CC(=O)O[C@H]1C[C@@H]1/C=C/OC(F)(F)F: 0.3
CC(=O)O[C@H]1C[C@H]1/C=C/OC(F)(F)F: 0.8

### C15H22N6S

c1c(C[C@H]2CCC[C@H]3CCSC[C@@H]3CN2)nnc2nn[nH]c12: 0.0
c1c(C[C@H]2CCC[C@H]3CCSC[C@H]3CN2)nnc2nn[nH]c12: 0.8
c1c(C[C@H]2CCC[C@@H]3CCSC[C@H]3CN2)nnc2nn[nH]c12: 0.9
c1c(C[C@H]2CCC[C@@H]3CCSC[C@@H]3CN2)nnc2nn[nH]c12: 0.9

### C13H16S

S[C@H]1C=CCC[C@H]1Cc1ccccc1: 0.0
S[C@H]1C=CCC[C@@H]1Cc1ccccc1: 0.3

### C13H14

C=CC(=C)/C=C/Cc1ccccc1: 0.0
C=CC(=C)/C=C\Cc1ccccc1: 0.9